Calculated conformers (gas phase, atoms numbered as in the SMILES, hydrogens last, ±0.4 kJ/mol)

CN(c1ccccc1)c1ccc([C@@H](O)/C=N\O)cc1C#N

conformer	shape	ΔE (kJ/mol)
1	C1-N2-C3-C4 7°; C1-N2-C9-C10 -111°; C11-C12-C13-O14 146°; C12-C13-O14-H33 -59°; C12-C13-C15-N16 83°	0.0
2	C1-N2-C3-C4 6°; C1-N2-C9-C10 -111°; C11-C12-C13-O14 174°; C12-C13-O14-H33 -172°; C12-C13-C15-N16 100°	0.5
3	C1-N2-C3-C4 -110°; C1-N2-C9-C10 13°; C11-C12-C13-O14 166°; C12-C13-O14-H33 180°; C12-C13-C15-N16 176°; hydrogen bond O14-H···O17 2.09 Å	1.9
4	C1-N2-C3-C4 -171°; C1-N2-C9-C10 -111°; C11-C12-C13-O14 55°; C12-C13-O14-H33 72°; C12-C13-C15-N16 -77°; hydrogen bond O14-H···O17 2.01 Å	3.5

CC(=O)[C@@H](N)C(=O)OCBr

conformer	shape	ΔE (kJ/mol)
1	C1-C2-C4-N5 -170°; C2-C4-N5-H15 -46°; C2-C4-C6-O7 95°; C4-C6-O8-C9 175°; C6-O8-C9-Br10 -84°	0.0
2	C1-C2-C4-N5 155°; C2-C4-N5-H15 155°; C2-C4-C6-O7 75°; C4-C6-O8-C9 -179°; C6-O8-C9-Br10 85°	1.5
3	C1-C2-C4-N5 -170°; C2-C4-N5-H15 -126°; C2-C4-C6-O7 117°; C4-C6-O8-C9 179°; C6-O8-C9-Br10 -84°; hydrogen bond N5-H···O3 2.13 Å	2.2
4	C1-C2-C4-N5 -58°; C2-C4-N5-H15 -91°; C2-C4-C6-O7 -135°; C4-C6-O8-C9 175°; C6-O8-C9-Br10 -83°	4.7
5	C1-C2-C4-N5 152°; C2-C4-N5-H15 37°; C2-C4-C6-O7 27°; C4-C6-O8-C9 178°; C6-O8-C9-Br10 -85°	6.1

CCN[C@@H](Oc1ccccc1)C(=O)O

conformer	shape	ΔE (kJ/mol)
1	C1-C2-N3-C4 67°; C2-N3-C4-O5 63°; N3-C4-O5-C6 -157°; C4-O5-C6-C7 -13°; N3-C4-C12-O13 122°	0.0
2	C1-C2-N3-C4 173°; C2-N3-C4-O5 53°; N3-C4-O5-C6 41°; C4-O5-C6-C7 34°; N3-C4-C12-O13 -26°	3.4
3	C1-C2-N3-C4 179°; C2-N3-C4-O5 80°; N3-C4-O5-C6 52°; C4-O5-C6-C7 19°; N3-C4-C12-O13 28°	5.9
4	C1-C2-N3-C4 -178°; C2-N3-C4-O5 159°; N3-C4-O5-C6 -74°; C4-O5-C6-C7 -175°; N3-C4-C12-O13 63°	6.6
5	C1-C2-N3-C4 -75°; C2-N3-C4-O5 87°; N3-C4-O5-C6 50°; C4-O5-C6-C7 -163°; N3-C4-C12-O13 26°; hydrogen bond N3-H···O13 2.22 Å	7.0

COC(=O)c1cccc(NC(=O)N[C@@H]2CCCc3cc[nH]c32)c1

conformer	shape	ΔE (kJ/mol)
1	C1-O2-C3-O4 0°; O2-C3-C5-C6 0°; C8-C9-N10-C11 5°; C9-N10-C11-O12 -4°; N10-C11-N13-C14 -172°; hydrogen bond N21-H···O12 2.17 Å	0.0
2	C1-O2-C3-O4 0°; O2-C3-C5-C6 -1°; C8-C9-N10-C11 -9°; C9-N10-C11-O12 1°; N10-C11-N13-C14 -174°; hydrogen bond N21-H···O12 2.18 Å	0.1
3	C1-O2-C3-O4 0°; O2-C3-C5-C6 0°; C8-C9-N10-C11 7°; C9-N10-C11-O12 -5°; N10-C11-N13-C14 -176°; hydrogen bond N21-H···O12 2.11 Å	1.6
4	C1-O2-C3-O4 -1°; O2-C3-C5-C6 -1°; C8-C9-N10-C11 -8°; C9-N10-C11-O12 -2°; N10-C11-N13-C14 -178°; hydrogen bond N21-H···O12 2.09 Å	1.7
5	C1-O2-C3-O4 0°; O2-C3-C5-C6 179°; C8-C9-N10-C11 170°; C9-N10-C11-O12 -2°; N10-C11-N13-C14 -177°; hydrogen bond N21-H···O12 2.09 Å	4.9